Heats of reaction, calculated (isolated molecules, 298.15 K, from a machine-learned potential, ±4 kJ/mol):

| reaction | type | ΔH (kJ/mol) |
| --- | --- | --- |
| N#CCNS(=O)(=O)c1cccc(CN)c1 + nitric acid (O[N+](=O)[O-]) = N#CCNS(=O)(=O)c1cc(CN)cc([N+](=O)[O-])c1 + water (O) | nitration of the aromatic ring with nitric acid | -118.2 |
| CC(C)CC(C)C(=O)NCC=O + methane (C) = CC(=O)NCC=O + CCCC(C)C | exchange of groups with methane | 20.2 |